Conformers of CC(=O)C[C@H]1CCC=C1c1ccc(C)cc1, computed (isolated molecules, atoms numbered as in the SMILES, hydrogens last, from a machine-learned potential, ±0.1 kcal/mol)

{"conformer": "1", "shape": "C1-C2-C4-C5 -168°; C2-C4-C5-C6 75°; C8-C9-C10-C11 -164°", "delta_e_kcal_per_mol": 0.00}
{"conformer": "2", "shape": "C1-C2-C4-C5 -173°; C2-C4-C5-C6 73°; C8-C9-C10-C11 20°", "delta_e_kcal_per_mol": 0.02}
{"conformer": "3", "shape": "C1-C2-C4-C5 -170°; C2-C4-C5-C6 67°; C8-C9-C10-C11 -143°", "delta_e_kcal_per_mol": 0.19}
{"conformer": "4", "shape": "C1-C2-C4-C5 -102°; C2-C4-C5-C6 -60°; C8-C9-C10-C11 -162°", "delta_e_kcal_per_mol": 0.29}
{"conformer": "5", "shape": "C1-C2-C4-C5 119°; C2-C4-C5-C6 169°; C8-C9-C10-C11 -155°", "delta_e_kcal_per_mol": 0.53}